A distorted molecule, calculated positions (Å), relaxed positions (Å), forces (eV/Å, ±0.009) and work on the way back, half of force times distance (eV). Atoms in the order of the SMILES, hydrogens last

**C=C(C)[C@@H](Cl)CS(C)(=O)=O**

atom	x (Å)	y (Å)	z (Å)	x0 (Å)	y0 (Å)	z0 (Å)	Fx (eV/Å)	Fy (eV/Å)	Fz (eV/Å)	work (eV)
C1	-1.934	-0.943	0.600	-1.975	-0.826	0.687	2.325	13.212	7.344	1.045
C2	-1.394	0.275	0.179	-1.341	0.232	0.176	-1.229	-3.627	0.354	0.045
C3	-1.261	1.524	0.951	-1.167	1.516	0.929	1.725	1.549	0.249	0.072
C4	-0.819	0.134	-1.143	-0.770	0.137	-1.210	2.034	0.694	-3.137	0.156
Cl5	-1.607	1.337	-2.441	-1.563	1.367	-2.268	0.414	-0.742	1.158	0.098
C6	0.706	0.328	-1.330	0.730	0.365	-1.318	0.283	1.023	2.904	0.040
S7	1.813	-1.044	-0.624	1.720	-0.963	-0.649	-21.970	-3.691	0.528	0.866
C8	1.698	-0.581	0.925	1.745	-0.708	1.097	-1.720	-7.006	6.408	0.956
O9	0.990	-2.259	-0.991	1.033	-2.194	-0.913	2.815	2.445	1.959	0.216
O10	2.943	-0.787	-1.118	3.053	-0.758	-1.132	18.436	2.817	-7.222	1.105
H11	-2.089	-1.645	0.084	-2.082	-1.742	0.124	-1.734	-9.794	-7.315	0.323
H12	-2.352	-0.862	1.580	-2.390	-0.798	1.685	-0.270	-0.606	0.622	0.018
H13	-1.561	2.401	0.252	-1.605	2.349	0.379	-0.147	-1.295	1.613	0.139
H14	-0.112	1.770	1.083	-0.112	1.752	1.084	-2.017	-0.603	0.018	0.005
H15	-1.725	1.442	1.999	-1.644	1.453	1.904	0.456	0.517	-1.832	0.108
H16	-0.901	-0.834	-1.636	-1.014	-0.827	-1.645	-1.039	-0.007	0.433	0.057
H17	0.934	0.457	-2.338	1.031	0.384	-2.365	0.352	-0.393	-1.821	0.056
H18	1.085	1.285	-0.872	1.052	1.298	-0.858	-0.388	-0.805	-0.115	0.000
H19	2.326	-1.541	1.513	2.363	-1.511	1.492	-1.483	1.978	-1.557	0.019
H20	2.296	0.136	1.331	2.202	0.254	1.310	0.910	2.780	0.401	0.117
H21	0.629	-0.891	1.361	0.735	-0.777	1.489	2.247	1.555	-0.995	0.144

Sum of the work: 5.585 eV. Energy above the relaxed shape: 5.365 eV